**Enthalpies of homolysis, computed (gas phase, 298.15 K, ±0.4 kcal/mol)**

CC#C[N+](=O)[O-]:

bond: radicals formed; enthalpy of homolysis (kcal/mol)
C-C: [CH3] (methyl radical) + [C]#C[N+](=O)[O-]; 130.6
C-H: [CH2]C#C[N+](=O)[O-] + [H] (hydrogen atom); 91.9
C-N: [C]#CC + O=[N+][O-]; 77.3

CC#C[SiH3]:

C-C: [CH3] (methyl radical) + [C]#C[SiH3]; 125.3
C-Si: [C]#CC + [SiH3]; 127.7
C-H: [CH2]C#C[SiH3] + [H] (hydrogen atom); 90.7
Si-H: CC#C[SiH2] + [H] (hydrogen atom); 90.8